## Geometry (calculated, isolated molecules, Å, at the energy minimum)

### O=C(/C=C\[C@H](O)Oc1ccccc1)C1CC1, C13H14O3

Rotational constants (GHz): 1.211, 0.242, 0.226

30
O=C(/C=C\[C@H](O)Oc1ccccc1)C1CC1
O -0.078 1.144 -1.871
C -1.299 1.094 -1.791
C -2.051 1.366 -0.545
C -1.578 1.384 0.710
C -0.170 1.124 1.196
O 0.811 1.842 0.544
O -0.004 -0.282 1.090
C 0.995 -0.854 1.835
C 2.001 -0.137 2.476
C 2.954 -0.830 3.222
C 2.920 -2.213 3.320
C 1.916 -2.918 2.660
C 0.955 -2.244 1.922
C -2.113 0.759 -2.979
C -1.512 -0.233 -3.955
C -1.570 1.201 -4.325
H -3.112 1.530 -0.680
H -2.297 1.573 1.498
H -0.104 1.403 2.250
H 0.697 1.664 -0.409
H 2.070 0.934 2.370
H 3.736 -0.272 3.717
H 3.668 -2.738 3.896
H 1.878 -3.997 2.723
H 0.165 -2.774 1.409
H -3.184 0.745 -2.849
H -2.200 -0.917 -4.426
H -0.551 -0.634 -3.670
H -0.648 1.760 -4.284
H -2.296 1.521 -5.055

### C=C(C)C/C(O)=C\[S@](C)=O, C7H12O2S

Rotational constants (GHz): 2.159, 0.625, 0.548

22
C=C(C)C/C(O)=C\[S@](C)=O
C -0.199 -1.148 -3.038
C -0.479 -0.396 -1.970
C -1.863 0.058 -1.623
C 0.605 0.007 -1.002
C 0.463 -0.765 0.281
O 0.453 -2.112 0.138
C 0.351 -0.255 1.515
S 0.252 1.477 1.784
C 1.275 1.501 3.259
O -1.124 1.797 2.237
H -0.975 -1.463 -3.722
H 0.817 -1.440 -3.268
H -1.917 1.148 -1.642
H -2.598 -0.340 -2.319
H -2.132 -0.248 -0.611
H 1.586 -0.217 -1.428
H 0.560 1.074 -0.793
H 0.333 -2.317 -0.797
H 0.202 -0.907 2.367
H 0.829 0.839 4.000
H 2.284 1.183 3.005
H 1.276 2.524 3.626

### CP(C)[C@H]1CC[C@H]2[C@@H](CC[C@H]2S(=O)(=O)Nc2cn[nH]c2)C1, C14H24N3O2PS

Rotational constants (GHz): 0.731, 0.113, 0.109

45
CP(C)[C@H]1CC[C@H]2[C@@H](CC[C@H]2S(=O)(=O)Nc2cn[nH]c2)C1
C 0.748 5.262 -0.748
P -0.779 4.335 -1.188
C -1.906 5.096 0.049
C -0.422 2.725 -0.346
C -1.672 1.836 -0.343
C -1.424 0.462 0.285
C -0.265 -0.200 -0.442
C 0.994 0.660 -0.383
C 2.039 -0.249 -1.013
C 1.751 -1.610 -0.360
C 0.232 -1.610 -0.049
S -0.082 -2.012 1.659
O 0.637 -1.111 2.505
O -1.488 -2.207 1.806
N 0.628 -3.480 1.896
C 0.237 -4.580 1.104
C 1.036 -5.351 0.237
N 0.328 -6.315 -0.342
N -0.913 -6.147 0.135
C -1.025 -5.127 1.015
C 0.755 2.014 -1.026
H 1.588 4.921 -1.352
H 0.592 6.318 -0.966
H 0.999 5.153 0.309
H -2.888 4.628 0.008
H -1.511 5.011 1.064
H -2.032 6.151 -0.192
H -0.143 2.940 0.694
H -2.482 2.335 0.190
H -2.010 1.704 -1.377
H -1.180 0.580 1.344
H -2.327 -0.147 0.233
H -0.543 -0.279 -1.501
H 1.249 0.805 0.673
H 1.875 -0.298 -2.093
H 3.064 0.079 -0.845
H 2.319 -1.680 0.569
H 2.028 -2.457 -0.985
H -0.304 -2.388 -0.593
H 1.614 -3.401 2.087
H 2.089 -5.255 0.029
H -1.641 -6.761 -0.178
H -1.950 -4.851 1.486
H 1.656 2.627 -0.967
H 0.528 1.875 -2.090

### ClC[C@H]1C[C@H]1C1CC1, C7H11Cl

Rotational constants (GHz): 2.711, 1.105, 0.908

19
ClC[C@H]1C[C@H]1C1CC1
Cl -2.636 1.629 -0.730
C -1.248 0.803 -1.519
C -1.129 -0.608 -1.048
C 0.232 -1.256 -1.064
C -0.423 -0.911 0.246
C 0.080 0.182 1.131
C 1.335 -0.028 1.931
C 1.315 0.982 0.819
H -0.367 1.385 -1.270
H -1.433 0.861 -2.587
H -1.974 -1.236 -1.295
H 1.062 -0.648 -1.393
H 0.294 -2.295 -1.348
H -0.831 -1.755 0.787
H -0.703 0.735 1.634
H 1.361 0.330 2.948
H 1.880 -0.943 1.751
H 1.309 2.029 1.082
H 1.875 0.745 -0.073

### ClC[C@H]1C[C@@H]1C1CC1, C7H11Cl

Rotational constants (GHz): 2.674, 1.066, 0.845

19
ClC[C@H]1C[C@@H]1C1CC1
Cl 0.712 0.785 -3.008
C 0.543 1.809 -1.542
C 0.525 0.975 -0.305
C -0.227 1.490 0.895
C -0.760 0.326 0.105
C -0.800 -1.045 0.689
C -0.248 -2.205 -0.088
C 0.441 -1.743 1.167
H -0.386 2.361 -1.659
H 1.379 2.502 -1.561
H 1.443 0.438 -0.111
H -0.728 2.444 0.809
H 0.195 1.276 1.866
H -1.596 0.552 -0.547
H -1.691 -1.249 1.270
H 0.230 -1.969 -1.028
H -0.778 -3.145 -0.062
H 1.392 -1.243 1.062
H 0.355 -2.359 2.048